# Conformers (calculated, gas phase, atoms numbered as in the SMILES, hydrogens last, from a machine-learned potential, ±0.004 eV)

## CN(C)/C=C\[C@@H]1C[C@H]1CCl

conformer: shape, relative energy (eV)
- 1: C1-N2-C4-C5 147°; C4-C5-C6-C7 -171°; C7-C8-C9-Cl10 149°, 0.000
- 2: C1-N2-C4-C5 179°; C4-C5-C6-C7 -46°; C7-C8-C9-Cl10 150°, 0.025
- 3: C1-N2-C4-C5 -159°; C4-C5-C6-C7 158°; C7-C8-C9-Cl10 -81°, 0.042
- 4: C1-N2-C4-C5 158°; C4-C5-C6-C7 -82°; C7-C8-C9-Cl10 151°, 0.051

## COCOC(=O)CC(F)(F)F

- 1: C1-O2-C3-O4 68°; O2-C3-O4-C5 83°; C3-O4-C5-O6 7°; O4-C5-C7-C8 87°; C5-C7-C8-F9 60°, 0.000
- 2: C1-O2-C3-O4 75°; O2-C3-O4-C5 -101°; C3-O4-C5-O6 -4°; O4-C5-C7-C8 -78°; C5-C7-C8-F9 -53°, 0.006
- 3: C1-O2-C3-O4 -70°; O2-C3-O4-C5 179°; C3-O4-C5-O6 4°; O4-C5-C7-C8 80°; C5-C7-C8-F9 -65°, 0.016
- 4: C1-O2-C3-O4 73°; O2-C3-O4-C5 179°; C3-O4-C5-O6 1°; O4-C5-C7-C8 -177°; C5-C7-C8-F9 61°, 0.029
- 5: C1-O2-C3-O4 72°; O2-C3-O4-C5 -179°; C3-O4-C5-O6 1°; O4-C5-C7-C8 -156°; C5-C7-C8-F9 -66°, 0.034

## NS(=O)(=O)[C@@H]1O[C@@H]1OC(=O)Oc1cccc2scnc12

- 1: H21-N1-S2-O3 -38°; N1-S2-C5-O6 53°; O6-C7-O8-C9 -167°; C7-O8-C9-O10 0°; O8-C9-O11-C12 -155°; hydrogen bond N1-H···N19 2.02 Å, 0.000
- 2: H21-N1-S2-O3 46°; N1-S2-C5-O6 27°; O6-C7-O8-C9 125°; C7-O8-C9-O10 -6°; O8-C9-O11-C12 -15°, 0.082
- 3: H21-N1-S2-O3 143°; N1-S2-C5-O6 116°; O6-C7-O8-C9 -173°; C7-O8-C9-O10 2°; O8-C9-O11-C12 7°; hydrogen bond N1-H···N19 1.95 Å, 0.123
- 4: H21-N1-S2-O3 154°; N1-S2-C5-O6 129°; O6-C7-O8-C9 88°; C7-O8-C9-O10 2°; O8-C9-O11-C12 -173°, 0.228

## N[C@@H](CC(=O)O)C(=O)NCC(=O)O

- 1: H14-N1-C2-C3 -78°; N1-C2-C3-C4 -162°; C2-C3-C4-O5 9°; C3-C4-O6-H19 -180°; N1-C2-C7-O8 -28°; hydrogen bond N9-H···O5 2.04 Å, 0.000
- 2: H14-N1-C2-C3 -78°; N1-C2-C3-C4 -159°; C2-C3-C4-O5 2°; C3-C4-O6-H19 -179°; N1-C2-C7-O8 -24°; hydrogen bond N9-H···O5 2.04 Å; hydrogen bond O13-H···O8 1.76 Å, 0.056
- 3: H14-N1-C2-C3 -179°; N1-C2-C3-C4 -172°; C2-C3-C4-O5 3°; C3-C4-O6-H19 -180°; N1-C2-C7-O8 -73°, 0.143
- 4: H14-N1-C2-C3 -80°; N1-C2-C3-C4 -158°; C2-C3-C4-O5 6°; C3-C4-O6-H19 -178°; N1-C2-C7-O8 -19°; hydrogen bond N9-H···O5 2.11 Å, 0.146
- 5: H14-N1-C2-C3 -65°; N1-C2-C3-C4 56°; C2-C3-C4-O5 3°; C3-C4-O6-H19 180°; N1-C2-C7-O8 133°; hydrogen bond N1-H···O5 2.27 Å; hydrogen bond N9-H···O5 2.08 Å; hydrogen bond O13-H···O8 1.75 Å, 0.148

## c1cc(N[C@@]23CC[C@@H]2CCCS3)c2nn[nH]c2c1

- 1: C2-C3-N4-C5 -18°; C3-N4-C5-C6 71°; N4 on C5 axial; C6 on C5 axial; C7 on C8 axial, 0.000
- 2: C2-C3-N4-C5 -16°; C3-N4-C5-C6 70°, 0.071
- 3: C2-C3-N4-C5 17°; C3-N4-C5-C6 54°, 0.084
- 4: C2-C3-N4-C5 -15°; C3-N4-C5-C6 75°, 0.094

## c1cc(N[C@@]23CC[C@H]2CCCS3)c2nn[nH]c2c1

- 1: C2-C3-N4-C5 -14°; C3-N4-C5-C6 79°; N4 on C5 axial; C6 on C5 equatorial; C7 on C8 equatorial, 0.000
- 2: C2-C3-N4-C5 -15°; C3-N4-C5-C6 80°, 0.095
- 3: C2-C3-N4-C5 159°; C3-N4-C5-C6 88°; N4 on C5 axial; C6 on C5 equatorial; C7 on C8 equatorial, 0.150
- 4: C2-C3-N4-C5 165°; C3-N4-C5-C6 85°, 0.230